# Computed electron affinities of radicals (isolated molecules, 298.15 K, ±0.03 eV)

radical: anion | electron affinity (eV)
O=C(NC[S])OCCc1ccccc1: O=C(NC[S-])OCCc1ccccc1 | 2.620
O=C([N]CS)OCCc1ccccc1: O=C([N-]CS)OCCc1ccccc1 | 3.105